# Calculated geometry (gas phase, Å, at the energy minimum)

29
C11H15NOS
H -1.2823 2.4441 -3.0655
H -3.6132 2.0682 0.5778
H 2.3017 -0.1526 0.8298
H 1.2956 1.6064 -0.5973
H 2.6345 -2.4495 1.9245
H 1.7027 1.5515 -2.3241
H -0.7869 -0.8454 2.2118
C 1.6744 -1.0138 0.6416
C -1.2584 0.7763 -1.7070
C -2.6218 2.6227 -1.3063
H -0.0031 0.2600 -3.3195
H -0.8382 -2.3013 3.1963
C -2.9275 1.8509 -0.2234
C -0.2361 -0.1324 -2.3287
H 0.9935 -2.8880 1.4028
S -2.0523 0.3785 -0.2320
N 1.0055 -0.2526 -1.5789
O 1.8579 -1.0804 3.8763
C 1.1066 -1.4549 3.0027
H 0.3407 -1.9872 -0.6565
C 1.6370 -2.0632 1.7156
H -0.6425 -0.7218 3.9890
H -0.6409 -1.1364 -2.4605
H -3.0608 3.5906 -1.4906
H 2.7627 0.7698 -1.1443
C 0.9754 -1.1207 -0.4986
C 1.7259 0.9876 -1.3938
C -1.6618 2.0041 -2.1545
C -0.3883 -1.3106 3.1133

Structure: CC(=O)C/C=C/N(C)Cc1cccs1